## Electron affinities of radicals, calculated (isolated molecules, 298.15 K, machine-learned potential, ±0.6 kcal/mol)

radical: anion | electron affinity (kcal/mol)
Cc1ccc(CC(C)OC(=O)CC[NH])cc1: Cc1ccc(CC(C)OC(=O)CC[NH-])cc1 | 29.4
Cc1ccc(CC(C)OC(=O)[CH]CN)cc1: Cc1ccc(CC(C)OC(=O)[CH-]CN)cc1 | 42.5
C=CC[CH]C(=O)SCN(C)C: C=CC[CH-]C(=O)SCN(C)C | 53.1
[O]Cc1ccnc([N+](=O)[O-])c1: O=[N+]([O-])c1cc(C[O-])ccn1 | 66.3
Cc1nnncc1S(=O)(=O)[N]C1CC2CCCCC21: Cc1nnncc1S(=O)(=O)[N-]C1CC2CCCCC21 | 90.3